Electron affinities of radicals (calculated, isolated molecules, 298.15 K, from a machine-learned potential, ±0.5 kcal/mol)

radical             anion                electron affinity (kcal/mol)
[NH]c1cc(F)n[nH]1   [NH-]c1cc(F)n[nH]1   44.4
NC1=CC(F)=N[N]1     Nc1cc(F)n[n-]1       56.6
[NH]c1cc(S)n[nH]1   [NH-]c1cc(S)n[nH]1   42.5
Nc1cc([S])n[nH]1    Nc1cc([S-])n[nH]1    48.1
NC1=CC(S)=N[N]1     Nc1cc(S)n[n-]1       53.8
O=CC1=N[N]C(F)=C1   O=Cc1cc(F)[n-]n1     88.3
O=Cc1cc([S])[nH]n1  O=Cc1cc([S-])[nH]n1  68.0
O=CC1=N[N]C(S)=C1   O=Cc1cc(S)[n-]n1     80.5
[O]Cc1cc(F)[nH]n1   [O-]Cc1cc(F)[nH]n1   48.2
OCC1=N[N]C(F)=C1    OCc1cc(F)[n-]n1      77.1
[O]Cc1cc(S)[nH]n1   [O-]Cc1cc(S)[nH]n1   48.1
OCc1cc([S])[nH]n1   OCc1cc([S-])[nH]n1   63.1
OCC1=N[N]C(S)=C1    OCc1cc(S)[n-]n1      71.3
[O]c1cc(S)n[nH]1    [O-]c1cc(S)n[nH]1    55.9
Oc1cc([S])n[nH]1    Oc1cc([S-])n[nH]1    49.9
OC1=CC(S)=N[N]1     Oc1cc(S)n[n-]1       61.2
[C]#Cc1cncc(C)c1    [C-]#Cc1cncc(C)c1    77.7